Electron affinities of radicals (calculated, gas phase, 298.15 K, machine-learned potential, ±0.5 kcal/mol)

radical: anion, electron affinity (kcal/mol)
- CCC1=CN=C[N]1: CCc1cnc[n-]1, 57.6
- COCC(C)[NH]: COCC(C)[NH-], 20.6
- CCc1ccc2cc([O])oc2c1: CCc1ccc2cc([O-])oc2c1, 52.3
- [O]N=CCC1CCCC1: [O-]N=CCC1CCCC1, 35.3
- [CH2]C(=O)C(=O)CC=O: [CH2-]C(=O)C(=O)CC=O, 63.1
- CC(=O)C(=O)[CH]C=O: CC(=O)C(=O)[CH-]C=O, 74.9
- [NH]C(=O)CC(N)(O)c1ccc(F)cc1: [NH-]C(=O)CC(N)(O)c1ccc(F)cc1, 84.0
- NC(=O)[CH]C(N)(O)c1ccc(F)cc1: NC(=O)[CH-]C(N)(O)c1ccc(F)cc1, 52.8
- [NH]C(O)(CC(N)=O)c1ccc(F)cc1: [NH-]C(O)(CC(N)=O)c1ccc(F)cc1, 48.9
- NC(=O)CC(N)([O])c1ccc(F)cc1: NC(=O)CC(N)([O-])c1ccc(F)cc1, 76.5
- C=CCC([O])Cc1ccccc1: C=CCC([O-])Cc1ccccc1, 54.6